**Reaction energies, calculated (gas phase, 298.15 K, machine-learned potential, ±3 kJ/mol)**

reaction: ΔH (kJ/mol); ΔG (kJ/mol)
CC(=O)c1ccc(C2CC2)s1 + ClCl (chlorine) -> O=C(CCl)c1ccc(C2CC2)s1 + Cl (hydrogen chloride): -101.3; -98.0
CCCCCN(C)C + ClCl (chlorine) -> CCCCC(Cl)N(C)C + Cl (hydrogen chloride): -154.8; -152.7
C#CC1(C)OCCO1 + C (methane) -> C#C (acetylene) + CC1(C)OCCO1: 7.2; 10.0
Brc1ccncc1 + O[N+](=O)[O-] (nitric acid) -> O=[N+]([O-])c1cc(Br)ccn1 + O (water): -113.9; -110.2
N#CN1CCC(C=O)C1 + CN (methylamine) -> CN=CC1CCN(C#N)C1 + O (water): -25.5; -17.9
CC(=O)CCC(N)=S + CN (methylamine) -> CN=C(C)CCC(N)=S + O (water): -3.3; 2.4
O=[N+]([O-])c1ccc(C2OC2B(O)O)cc1 + ClCl (chlorine) -> O=[N+]([O-])c1ccc(C2OC2(Cl)B(O)O)cc1 + Cl (hydrogen chloride): -123.1; -119.8
CC(=O)Oc1cccc(C(=O)NCC#N)c1 + ClCl (chlorine) -> CC(=O)Oc1cccc(C(=O)NCC#N)c1Cl + Cl (hydrogen chloride): -106.6; -103.2
COC1CC(=O)N(C(N)=O)C1 + ClCl (chlorine) -> COC1CN(C(N)=O)C(=O)C1Cl + Cl (hydrogen chloride): -107.0; -104.7
C#CCCC=C=CC(N)=O + O (water) -> C#CCCC=CC(O)C(N)=O: -90.7; -41.5